Conformers of CN[C@@H]1CNC[C@@]2(CNC3CCCCCC3)[C@@H]1[C@@H]1CNCN[C@H]12 (computed, gas phase, atoms numbered as in the SMILES, hydrogens last, machine-learned potential, ±0.1 kcal/mol):

conformer: shape | energy above the lowest (kcal/mol)
1: C1-N2-C3-C4 -164°; C6-C7-C8-N9 -50°; C7-C8-N9-C10 -72°; C8-N9-C10-C11 166° | 0.00
2: C1-N2-C3-C4 -69°; C6-C7-C8-N9 62°; C7-C8-N9-C10 178°; C8-N9-C10-C11 -168° | 0.11
3: C1-N2-C3-C4 -70°; C6-C7-C8-N9 -63°; C7-C8-N9-C10 -169°; C8-N9-C10-C11 -64° | 0.39
4: C1-N2-C3-C4 -175°; C6-C7-C8-N9 56°; C7-C8-N9-C10 166°; C8-N9-C10-C11 -168° | 0.56